# Conformers of Cc1c2c(cc3n[nH]nc13)C[C@H](B(O)O)CC2 (computed, isolated molecules, atoms numbered as in the SMILES, hydrogens last, machine-learned potential, ±0.1 kcal/mol)

conformer: shape, relative energy (kcal/mol)
1: C11-C12-B13-O14 166°; C12-B13-O14-H26 179°; C12-B13-O15-H27 -3°, 0.00
2: C11-C12-B13-O14 -125°; C12-B13-O14-H26 0°; C12-B13-O15-H27 -180°, 1.23
3: C11-C12-B13-O14 -166°; C12-B13-O14-H26 2°; C12-B13-O15-H27 179°, 1.41
4: C11-C12-B13-O14 163°; C12-B13-O14-H26 -3°; C12-B13-O15-H27 -3°, 2.47
5: C11-C12-B13-O14 -4°; C12-B13-O14-H26 0°; C12-B13-O15-H27 -1°, 3.56